Effects of one substituent (computed, isolated molecules, 298.15 K, ±0.02 eV)

**Addition of water to the C≡N bond with O**

substituent        molecule                    product                        reaction enthalpy (eV)
nitro              N#CC[N+](=O)[O-]            NC(=O)C[N+](=O)[O-]            -1.087
cyano              N#CCC#N                     N#CCC(N)=O                     -1.060
fluoro             N#CCF                       NC(=O)CF                       -1.039
methylsulfinyl     CS(=O)CC#N                  CS(=O)CC(N)=O                  -1.011
acetamido          CC(=O)NCC#N                 CC(=O)NCC(N)=O                 -0.999
chloro             N#CCCl                      NC(=O)CCl                      -0.997
hydroxy            N#CCO                       NC(=O)CO                       -0.989
carboxy            N#CCC(=O)O                  NC(=O)CC(=O)O                  -0.960
methoxy            COCC#N                      COCC(N)=O                      -0.938
propynyl           CC#CCC#N                    CC#CCC(N)=O                    -0.930
mercapto           N#CCS                       NC(=O)CS                       -0.909
formyl             N#CCC=O                     NC(=O)CC=O                     -0.905
acetyl             CC(=O)CC#N                  CC(=O)CC(N)=O                  -0.885
methylthio         CSCC#N                      CSCC(N)=O                      -0.881
dihydroxyboryl     N#CCB(O)O                   NC(=O)CB(O)O                   -0.878
amino              N#CCN                       NCC(N)=O                       -0.877
2-thienyl          N#CCc1cccs1                 NC(=O)Cc1cccs1                 -0.877
difluoromethyl     N#CCC(F)F                   NC(=O)CC(F)F                   -0.860
oxiranyl           N#CCC1CO1                   NC(=O)CC1CO1                   -0.855
4-nitrophenyl      N#CCc1ccc([N+](=O)[O-])cc1  NC(=O)Cc1ccc([N+](=O)[O-])cc1  -0.850
hydroxymethyl      N#CCCO                      NC(=O)CCO                      -0.847
dimethylamino      CN(C)CC#N                   CN(C)CC(N)=O                   -0.846
4-methylphenyl     Cc1ccc(CC#N)cc1             Cc1ccc(CC(N)=O)cc1             -0.830
4-pyridyl          N#CCc1ccncc1                NC(=O)Cc1ccncc1                -0.819
2-oxopropyl        CC(=O)CCC#N                 CC(=O)CCC(N)=O                 -0.818
fluoromethyl       N#CCCF                      NC(=O)CCF                      -0.815
chloromethyl       N#CCCCl                     NC(=O)CCCl                     -0.808
aminomethyl        N#CCCN                      NCCC(N)=O                      -0.805
4-methoxyphenyl    COc1ccc(CC#N)cc1            COc1ccc(CC(N)=O)cc1            -0.800
4-fluorophenyl     N#CCc1ccc(F)cc1             NC(=O)Cc1ccc(F)cc1             -0.798
propargyl          C#CCCC#N                    C#CCCC(N)=O                    -0.781
2-hydroxyethyl     N#CCCCO                     NC(=O)CCCO                     -0.772
isopropenyl        C=C(C)CC#N                  C=C(C)CC(N)=O                  -0.771
allyl              C=CCCC#N                    C=CCCC(N)=O                    -0.746
silyl              N#CC[SiH3]                  NC(=O)C[SiH3]                  -0.730
vinyl              C=CCC#N                     C=CCC(N)=O                     -0.720
isopropyl          CC(C)CC#N                   CC(C)CC(N)=O                   -0.703
dimethylphosphino  CP(C)CC#N                   CP(C)CC(N)=O                   -0.702
H                  CC#N                        CC(N)=O                        -0.695
tert-butyl         CC(C)(C)CC#N                CC(C)(C)CC(N)=O                -0.641

**Bond dissociation enthalpy**

substituent     molecule                        product                                   bond dissociation enthalpy (eV)
H               CC(=O)N(C)Cc1ccco1              [CH2]N(Cc1ccco1)C(C)=O + [H]              4.004
ethyl           CCCC(=O)N(C)Cc1ccco1            [CH2]N(Cc1ccco1)C(=O)CCC + [H]            4.004
mercapto        CN(Cc1ccco1)C(=O)CS             [CH2]N(Cc1ccco1)C(=O)CS + [H]             4.052
2-hydroxyethyl  CN(Cc1ccco1)C(=O)CCCO           [CH2]N(Cc1ccco1)C(=O)CCCO + [H]           4.056
oxiranyl        CN(Cc1ccco1)C(=O)CC1CO1         [CH2]N(Cc1ccco1)C(=O)CC1CO1 + [H]         4.064
difluoromethyl  CN(Cc1ccco1)C(=O)CC(F)F         [CH2]N(Cc1ccco1)C(=O)CC(F)F + [H]         4.080
4-chlorophenyl  CN(Cc1ccco1)C(=O)Cc1ccc(Cl)cc1  [CH2]N(Cc1ccco1)C(=O)Cc1ccc(Cl)cc1 + [H]  4.082

**Deprotonation enthalpy**

substituent      molecule                       product                           deprotonation enthalpy (eV)
carboxy          NC(C(=O)O)C(=O)OCC(=O)O        N[C-](C(=O)O)C(=O)OCC(=O)O        14.131
methylsulfonyl   CS(=O)(=O)COC(=O)C(N)C(=O)O    CS(=O)(=O)COC(=O)[C-](N)C(=O)O    14.315
fluoro           NC(C(=O)O)C(=O)OCF             N[C-](C(=O)O)C(=O)OCF             14.339
nitro            NC(C(=O)O)C(=O)OC[N+](=O)[O-]  N[C-](C(=O)O)C(=O)OC[N+](=O)[O-]  14.367
carbamoyl        NC(=O)COC(=O)C(N)C(=O)O        NC(=O)COC(=O)[C-](N)C(=O)O        14.380
cyano            N#CCOC(=O)C(N)C(=O)O           N#CCOC(=O)[C-](N)C(=O)O           14.464
chloro           NC(C(=O)O)C(=O)OCCl            N[C-](C(=O)O)C(=O)OCCl            14.495
bromo            NC(C(=O)O)C(=O)OCBr            N[C-](C(=O)O)C(=O)OCBr            14.497
formyl           NC(C(=O)O)C(=O)OCC=O           N[C-](C(=O)O)C(=O)OCC=O           14.561
trifluoromethyl  NC(C(=O)O)C(=O)OCC(F)(F)F      N[C-](C(=O)O)C(=O)OCC(F)(F)F      14.565
aminomethyl      NCCOC(=O)C(N)C(=O)O            NCCOC(=O)[C-](N)C(=O)O            14.587
acetamido        CC(=O)NCOC(=O)C(N)C(=O)O       CC(=O)NCOC(=O)[C-](N)C(=O)O       14.602
hydroxy          NC(C(=O)O)C(=O)OCO             N[C-](C(=O)O)C(=O)OCO             14.626
H                COC(=O)C(N)C(=O)O              COC(=O)[C-](N)C(=O)O              14.639
hydroxymethyl    NC(C(=O)O)C(=O)OCCO            N[C-](C(=O)O)C(=O)OCCO            14.648
methoxycarbonyl  COC(=O)COC(=O)C(N)C(=O)O       COC(=O)COC(=O)[C-](N)C(=O)O       14.682
mercapto         NC(C(=O)O)C(=O)OCS             N[C-](C(=O)O)C(=O)OCS             14.697
methylthio       CSCOC(=O)C(N)C(=O)O            CSCOC(=O)[C-](N)C(=O)O            14.719
acetoxy          CC(=O)OCOC(=O)C(N)C(=O)O       CC(=O)OCOC(=O)[C-](N)C(=O)O       14.723
methoxy          COCOC(=O)C(N)C(=O)O            COCOC(=O)[C-](N)C(=O)O            14.738
phenyl           NC(C(=O)O)C(=O)OCc1ccccc1      N[C-](C(=O)O)C(=O)OCc1ccccc1      14.739
ethynyl          C#CCOC(=O)C(N)C(=O)O           C#CCOC(=O)[C-](N)C(=O)O           14.772
acetyl           CC(=O)COC(=O)C(N)C(=O)O        CC(=O)COC(=O)[C-](N)C(=O)O        14.789
benzyl           NC(C(=O)O)C(=O)OCCc1ccccc1     N[C-](C(=O)O)C(=O)OCCc1ccccc1     14.826
tert-butyl       CC(C)(C)COC(=O)C(N)C(=O)O      CC(C)(C)COC(=O)[C-](N)C(=O)O      14.837
amino            NCOC(=O)C(N)C(=O)O             NCOC(=O)[C-](N)C(=O)O             14.857
isopropyl        CC(C)COC(=O)C(N)C(=O)O         CC(C)COC(=O)[C-](N)C(=O)O         14.862
vinyl            C=CCOC(=O)C(N)C(=O)O           C=CCOC(=O)[C-](N)C(=O)O           14.880
dimethylamino    CN(C)COC(=O)C(N)C(=O)O         CN(C)COC(=O)[C-](N)C(=O)O         14.906
ethyl            CCCOC(=O)C(N)C(=O)O            CCCOC(=O)[C-](N)C(=O)O            14.908
cyclopropyl      NC(C(=O)O)C(=O)OCC1CC1         N[C-](C(=O)O)C(=O)OCC1CC1         14.912
methyl           CCOC(=O)C(N)C(=O)O             CCOC(=O)[C-](N)C(=O)O             14.932